Computed deprotonation enthalpy by substituent (gas phase, 298.15 K, machine-learned potential, ±2 kJ/mol):

substituent	molecule	product	deprotonation enthalpy (kJ/mol)
carboxy	O=C(O)CNC(=O)NCCl	O=C(O)C[N-]C(=O)NCCl	1390.3
methylsulfonyl	CS(=O)(=O)CNC(=O)NCCl	CS(=O)(=O)C[N-]C(=O)NCCl	1395.7
nitro	O=C(NCCl)NC[N+](=O)[O-]	O=C([N-]C[N+](=O)[O-])NCCl	1402.2
cyano	N#CCNC(=O)NCCl	N#CC[N-]C(=O)NCCl	1405.5
carbamoyl	NC(=O)CNC(=O)NCCl	NC(=O)C[N-]C(=O)NCCl	1416.7
trifluoromethyl	O=C(NCCl)NCC(F)(F)F	O=C([N-]CC(F)(F)F)NCCl	1417.8
acetyl	CC(=O)CNC(=O)NCCl	CC(=O)C[N-]C(=O)NCCl	1432.8
acetamido	CC(=O)NCNC(=O)NCCl	CC(=O)NC[N-]C(=O)NCCl	1433.4
hydroxymethyl	O=C(NCCl)NCCO	O=C([N-]CCO)NCCl	1434.2
mercapto	O=C(NCS)NCCl	O=C([N-]CS)NCCl	1434.6
fluoro	O=C(NCF)NCCl	O=C([N-]CF)NCCl	1436.0
formyl	O=CCNC(=O)NCCl	O=CC[N-]C(=O)NCCl	1436.9
methylthio	CSCNC(=O)NCCl	CSC[N-]C(=O)NCCl	1440.5
hydroxy	O=C(NCO)NCCl	O=C([N-]CO)NCCl	1441.8
ethynyl	C#CCNC(=O)NCCl	C#CC[N-]C(=O)NCCl	1441.9
acetoxy	CC(=O)OCNC(=O)NCCl	CC(=O)OC[N-]C(=O)NCCl	1444.6
phenyl	O=C(NCCl)NCc1ccccc1	O=C([N-]Cc1ccccc1)NCCl	1448.7
methoxycarbonyl	COC(=O)CNC(=O)NCCl	COC(=O)C[N-]C(=O)NCCl	1450.2
methoxy	COCNC(=O)NCCl	COC[N-]C(=O)NCCl	1450.3
aminomethyl	NCCNC(=O)NCCl	NCC[N-]C(=O)NCCl	1453.6
amino	NCNC(=O)NCCl	NC[N-]C(=O)NCCl	1454.1
vinyl	C=CCNC(=O)NCCl	C=CC[N-]C(=O)NCCl	1455.2
benzyl	O=C(NCCl)NCCc1ccccc1	O=C([N-]CCc1ccccc1)NCCl	1455.9
tert-butyl	CC(C)(C)CNC(=O)NCCl	CC(C)(C)C[N-]C(=O)NCCl	1457.0
isopropyl	CC(C)CNC(=O)NCCl	CC(C)C[N-]C(=O)NCCl	1461.0
methyl	CCNC(=O)NCCl	CC[N-]C(=O)NCCl	1464.5
H	CNC(=O)NCCl	C[N-]C(=O)NCCl	1466.9
dimethylamino	CN(C)CNC(=O)NCCl	CN(C)C[N-]C(=O)NCCl	1467.1
ethyl	CCCNC(=O)NCCl	CCC[N-]C(=O)NCCl	1467.3
cyclopropyl	O=C(NCCl)NCC1CC1	O=C([N-]CC1CC1)NCCl	1467.6

substituent	molecule	product	deprotonation enthalpy (kJ/mol)
nitro	COc1ccc([N+](=O)[O-])[nH]1	COc1ccc([N+](=O)[O-])[n-]1	1388.0
methylsulfonyl	COc1ccc(S(C)(=O)=O)[nH]1	COc1ccc(S(C)(=O)=O)[n-]1	1398.5
cyano	COc1ccc(C#N)[nH]1	COc1ccc(C#N)[n-]1	1401.6
carboxy	COc1ccc(C(=O)O)[nH]1	COc1ccc(C(=O)O)[n-]1	1413.6
trifluoromethyl	COc1ccc(C(F)(F)F)[nH]1	COc1ccc(C(F)(F)F)[n-]1	1422.6
formyl	COc1ccc(C=O)[nH]1	COc1ccc(C=O)[n-]1	1425.1
carbamoyl	COc1ccc(C(N)=O)[nH]1	COc1ccc(C(N)=O)[n-]1	1426.5
bromo	COc1ccc(Br)[nH]1	COc1ccc(Br)[n-]1	1435.0
acetoxy	COc1ccc(OC(C)=O)[nH]1	COc1ccc(OC(C)=O)[n-]1	1435.3
mercapto	COc1ccc(S)[nH]1	COc1ccc(S)[n-]1	1437.8
chloro	COc1ccc(Cl)[nH]1	COc1ccc(Cl)[n-]1	1438.8
phenyl	COc1ccc(-c2ccccc2)[nH]1	COc1ccc(-c2ccccc2)[n-]1	1439.9
methoxycarbonyl	COC(=O)c1ccc(OC)[nH]1	COC(=O)c1ccc(OC)[n-]1	1441.5
fluoro	COc1ccc(F)[nH]1	COc1ccc(F)[n-]1	1443.2
ethynyl	C#Cc1ccc(OC)[nH]1	C#Cc1ccc(OC)[n-]1	1447.0
acetamido	COc1ccc(NC(C)=O)[nH]1	COc1ccc(NC(C)=O)[n-]1	1448.6
hydroxymethyl	COc1ccc(CO)[nH]1	COc1ccc(CO)[n-]1	1456.6
vinyl	C=Cc1ccc(OC)[nH]1	C=Cc1ccc(OC)[n-]1	1458.3
methylthio	COc1ccc(SC)[nH]1	COc1ccc(SC)[n-]1	1461.2
hydroxy	COc1ccc(O)[nH]1	COc1ccc(O)[n-]1	1461.6
benzyl	COc1ccc(Cc2ccccc2)[nH]1	COc1ccc(Cc2ccccc2)[n-]1	1467.3
aminomethyl	COc1ccc(CN)[nH]1	COc1ccc(CN)[n-]1	1470.5
methoxy	COc1ccc(OC)[nH]1	COc1ccc(OC)[n-]1	1472.3
tert-butyl	COc1ccc(C(C)(C)C)[nH]1	COc1ccc(C(C)(C)C)[n-]1	1472.6
dimethylamino	COc1ccc(N(C)C)[nH]1	COc1ccc(N(C)C)[n-]1	1473.0
isopropyl	COc1ccc(C(C)C)[nH]1	COc1ccc(C(C)C)[n-]1	1476.1
cyclopropyl	COc1ccc(C2CC2)[nH]1	COc1ccc(C2CC2)[n-]1	1479.6
amino	COc1ccc(N)[nH]1	COc1ccc(N)[n-]1	1480.5
ethyl	CCc1ccc(OC)[nH]1	CCc1ccc(OC)[n-]1	1480.5
H	COc1ccc[nH]1	COc1ccc[n-]1	1485.3
methyl	COc1ccc(C)[nH]1	COc1ccc(C)[n-]1	1486.4